# Conformers, calculated (isolated molecules, atoms numbered as in the SMILES, hydrogens last, ±0.1 kcal/mol)

## N#Cc1cc(Cl)cc([C@H](CO)NO)c1F

| conformer | shape | energy above the lowest (kcal/mol) |
| --- | --- | --- |
| 1 | C7-C8-C9-C10 -114°; C8-C9-C10-O11 171°; C9-C10-O11-H21 49°; C8-C9-N12-O13 -59°; C9-N12-O13-H23 -123° | 0.00 |
| 2 | C7-C8-C9-C10 41°; C8-C9-C10-O11 175°; C9-C10-O11-H21 42°; C8-C9-N12-O13 51°; C9-N12-O13-H23 129° | 0.01 |
| 3 | C7-C8-C9-C10 -123°; C8-C9-C10-O11 173°; C9-C10-O11-H21 169°; C8-C9-N12-O13 -74°; C9-N12-O13-H23 126° | 0.89 |
| 4 | C7-C8-C9-C10 -123°; C8-C9-C10-O11 175°; C9-C10-O11-H21 -74°; C8-C9-N12-O13 -77°; C9-N12-O13-H23 126° | 1.23 |
| 5 | C7-C8-C9-C10 68°; C8-C9-C10-O11 63°; C9-C10-O11-H21 -71°; C8-C9-N12-O13 -167°; C9-N12-O13-H23 -128° | 1.79 |

## N#Cc1cc(Cl)ccc1N[C@H](C(N)=O)n1cnc2c1CC2

| conformer | shape | energy above the lowest (kcal/mol) |
| --- | --- | --- |
| 1 | C8-C9-N10-C11 -17°; C9-N10-C11-C12 -159°; N10-C11-C12-N13 -158°; C11-C12-N13-H27 178°; N10-C11-N15-C16 -139°; hydrogen bond N10-H···O14 2.10 Å | 0.00 |
| 2 | C8-C9-N10-C11 -16°; C9-N10-C11-C12 -161°; N10-C11-C12-N13 -158°; C11-C12-N13-H27 15°; N10-C11-N15-C16 -141°; hydrogen bond N10-H···O14 2.11 Å | 0.00 |
| 3 | C8-C9-N10-C11 -19°; C9-N10-C11-C12 -157°; N10-C11-C12-N13 -157°; C11-C12-N13-H27 177°; N10-C11-N15-C16 46°; hydrogen bond N10-H···O14 2.11 Å | 0.72 |

## N#Cc1cc(Cl)ccc1OC/C=N/O

| conformer | shape | energy above the lowest (kcal/mol) |
| --- | --- | --- |
| 1 | C8-C9-O10-C11 1°; C9-O10-C11-C12 75°; O10-C11-C12-N13 -126°; C12-N13-O14-H21 -180° | 0.00 |
| 2 | C8-C9-O10-C11 -2°; C9-O10-C11-C12 -179°; O10-C11-C12-N13 -125°; C12-N13-O14-H21 -178° | 0.70 |
| 3 | C8-C9-O10-C11 3°; C9-O10-C11-C12 -80°; O10-C11-C12-N13 -123°; C12-N13-O14-H21 -179° | 1.88 |

## N#Cc1cc(Cl)ccc1OC/C=N\O

| conformer | shape | energy above the lowest (kcal/mol) |
| --- | --- | --- |
| 1 | C8-C9-O10-C11 1°; C9-O10-C11-C12 179°; O10-C11-C12-N13 -180°; C12-N13-O14-H21 180° | 0.00 |
| 2 | C8-C9-O10-C11 -1°; C9-O10-C11-C12 -74°; O10-C11-C12-N13 135°; C12-N13-O14-H21 -180° | 0.32 |
| 3 | C8-C9-O10-C11 0°; C9-O10-C11-C12 -73°; O10-C11-C12-N13 171°; C12-N13-O14-H21 180° | 0.48 |

## N#Cc1cc(Cl)ccc1S(N)(=O)=O

| conformer | shape | energy above the lowest (kcal/mol) |
| --- | --- | --- |
| 1 | C8-C9-S10-N11 -126°; C9-S10-N11-H17 -72° | 0.00 |
| 2 | C8-C9-S10-N11 -124°; C9-S10-N11-H17 -108° | 0.11 |
| 3 | C8-C9-S10-N11 0°; C9-S10-N11-H17 116° | 3.75 |

## N#Cc1cc(F)cc(C(=O)O)c1S(N)(=O)=O

| conformer | shape | energy above the lowest (kcal/mol) |
| --- | --- | --- |
| 1 | C7-C8-C9-O10 -127°; C8-C9-O11-H19 -178°; C8-C12-S13-N14 -83°; C12-S13-N14-H20 -139°; hydrogen bond N14-H···O10 2.20 Å | 0.00 |
| 2 | C7-C8-C9-O10 -67°; C8-C9-O11-H19 178°; C8-C12-S13-N14 -128°; C12-S13-N14-H20 -107° | 1.03 |
| 3 | C7-C8-C9-O10 80°; C8-C9-O11-H19 180°; C8-C12-S13-N14 -123°; C12-S13-N14-H20 -109° | 1.61 |
| 4 | C7-C8-C9-O10 -42°; C8-C9-O11-H19 7°; C8-C12-S13-N14 -47°; C12-S13-N14-H20 -110°; hydrogen bond O11-H···O16 1.85 Å | 3.15 |
| 5 | C7-C8-C9-O10 -140°; C8-C9-O11-H19 -176°; C8-C12-S13-N14 33°; C12-S13-N14-H20 -104° | 3.40 |